**Computed bond lengths and angles (gas phase, atoms numbered as in the SMILES, hydrogens last)**

CS[C@](C)(n1nnc2nc(/C=N\O)ncc21)C(C)(C)C

| bond | length (Å) |
| --- | --- |
| C1-S2 | 1.801 |
| S2-C3 | 1.828 |
| C3-C4 | 1.527 |
| C3-N5 | 1.479 |
| N5:N6 | 1.356 |
| N6:N7 | 1.294 |
| N7:C8 | 1.367 |
| C8:N9 | 1.338 |
| N9:C10 | 1.329 |
| C10-C11 | 1.463 |
| C11=N12 | 1.289 |
| N12-O13 | 1.362 |
| C10:N14 | 1.363 |
| N14:C15 | 1.317 |
| C15:C16 | 1.406 |
| C3-C17 | 1.569 |
| C17-C18 | 1.531 |
| C17-C19 | 1.531 |
| C17-C20 | 1.531 |
| C16:N5 | 1.364 |
| C16:C8 | 1.395 |

| angle | value (degrees) |
| --- | --- |
| C1-S2-C3 | 101.2 |
| S2-C3-C4 | 109.7 |
| S2-C3-N5 | 108.0 |
| S2-C3-C17 | 108.8 |
| C4-C3-N5 | 107.9 |
| C4-C3-C17 | 112.3 |
| N5-C3-C17 | 110.1 |
| C3-N5-N6 | 119.0 |
| C3-N5-C16 | 132.1 |
| N6-N5-C16 | 108.8 |
| N5-N6-N7 | 110.6 |
| N6-N7-C8 | 107.1 |
| N7-C8-N9 | 126.8 |
| N7-C8-C16 | 109.3 |

CS[C@H](C)[C@H]1C[C@@H](CCO)N[C@@H](F)N1

| bond | length (Å) |
| --- | --- |
| C1-S2 | 1.806 |
| S2-C3 | 1.825 |
| C3-C4 | 1.523 |
| C3-C5 | 1.531 |
| C5-C6 | 1.524 |
| C6-C7 | 1.522 |
| C7-C8 | 1.526 |
| C8-C9 | 1.522 |
| C9-O10 | 1.413 |
| C7-N11 | 1.470 |
| N11-C12 | 1.436 |
| C12-F13 | 1.372 |
| C12-N14 | 1.429 |
| N14-C5 | 1.462 |

| angle | value (degrees) |
| --- | --- |
| C1-S2-C3 | 100.5 |
| S2-C3-C4 | 108.3 |
| S2-C3-C5 | 111.9 |
| C4-C3-C5 | 111.9 |
| C3-C5-C6 | 112.1 |
| C3-C5-N14 | 109.6 |
| C6-C5-N14 | 107.7 |
| C5-C6-C7 | 110.5 |
| C6-C7-C8 | 113.6 |
| C6-C7-N11 | 108.1 |
| C8-C7-N11 | 109.7 |
| C7-C8-C9 | 115.2 |
| C8-C9-O10 | 113.3 |
| C7-N11-C12 | 111.9 |

CS[C@H](C)[C@@H]1C[C@H](CCO)N[C@H](F)N1

| bond | length (Å) |
| --- | --- |
| C1-S2 | 1.802 |
| S2-C3 | 1.816 |
| C3-C4 | 1.525 |
| C3-C5 | 1.532 |
| C5-C6 | 1.522 |
| C6-C7 | 1.526 |
| C7-C8 | 1.521 |
| C8-C9 | 1.521 |
| C9-O10 | 1.413 |
| C7-N11 | 1.474 |
| N11-C12 | 1.431 |
| C12-F13 | 1.370 |
| C12-N14 | 1.439 |
| N14-C5 | 1.466 |

| angle | value (degrees) |
| --- | --- |
| C1-S2-C3 | 102.3 |
| S2-C3-C4 | 107.3 |
| S2-C3-C5 | 115.2 |
| C4-C3-C5 | 111.1 |
| C3-C5-C6 | 114.1 |
| C3-C5-N14 | 110.0 |
| C6-C5-N14 | 108.8 |
| C5-C6-C7 | 111.0 |
| C6-C7-C8 | 112.5 |
| C6-C7-N11 | 110.9 |
| C8-C7-N11 | 109.9 |
| C7-C8-C9 | 113.7 |
| C8-C9-O10 | 113.3 |
| C7-N11-C12 | 110.2 |

CS[C@H](C)[C@H]1CCC[C@]2(C)CSC[C@H]2[C@]1(O)Br

| bond | length (Å) |
| --- | --- |
| C1-S2 | 1.802 |
| S2-C3 | 1.833 |
| C3-C4 | 1.526 |
| C3-C5 | 1.545 |
| C5-C6 | 1.535 |
| C6-C7 | 1.527 |
| C7-C8 | 1.519 |
| C8-C9 | 1.531 |
| C9-C10 | 1.527 |
| C9-C11 | 1.535 |
| C11-S12 | 1.802 |
| S12-C13 | 1.818 |
| C13-C14 | 1.549 |
| C14-C15 | 1.540 |
| C15-O16 | 1.360 |
| C15-Br17 | 2.086 |
| C15-C5 | 1.572 |
| C14-C9 | 1.558 |

| angle | value (degrees) |
| --- | --- |
| C1-S2-C3 | 103.0 |
| S2-C3-C4 | 109.0 |
| S2-C3-C5 | 113.2 |
| C4-C3-C5 | 112.8 |
| C3-C5-C6 | 111.9 |
| C3-C5-C15 | 114.2 |
| C6-C5-C15 | 113.3 |
| C5-C6-C7 | 116.5 |
| C6-C7-C8 | 113.3 |
| C7-C8-C9 | 116.6 |
| C8-C9-C10 | 110.9 |
| C8-C9-C11 | 106.2 |
| C8-C9-C14 | 112.5 |
| C10-C9-C11 | 109.2 |

CS[C@H](C)[C@H]1CCC[C@@]2(C)CSC[C@H]2[C@]1(O)Br

| bond | length (Å) |
| --- | --- |
| C1-S2 | 1.800 |
| S2-C3 | 1.828 |
| C3-C4 | 1.526 |
| C3-C5 | 1.543 |
| C5-C6 | 1.538 |
| C6-C7 | 1.524 |
| C7-C8 | 1.525 |
| C8-C9 | 1.532 |
| C9-C10 | 1.530 |
| C9-C11 | 1.534 |
| C11-S12 | 1.800 |
| S12-C13 | 1.811 |
| C13-C14 | 1.553 |
| C14-C15 | 1.537 |
| C15-O16 | 1.369 |
| C15-Br17 | 2.067 |
| C15-C5 | 1.576 |
| C14-C9 | 1.573 |

| angle | value (degrees) |
| --- | --- |
| C1-S2-C3 | 102.9 |
| S2-C3-C4 | 109.5 |
| S2-C3-C5 | 114.9 |
| C4-C3-C5 | 111.9 |
| C3-C5-C6 | 110.6 |
| C3-C5-C15 | 114.6 |
| C6-C5-C15 | 112.3 |
| C5-C6-C7 | 115.3 |
| C6-C7-C8 | 113.3 |
| C7-C8-C9 | 115.2 |
| C8-C9-C10 | 109.7 |
| C8-C9-C11 | 107.7 |
| C8-C9-C14 | 115.6 |
| C10-C9-C11 | 109.2 |

CS[C@H](C)[C@@H]1CCNC1

| bond | length (Å) |
| --- | --- |
| C1-S2 | 1.800 |
| S2-C3 | 1.825 |
| C3-C4 | 1.521 |
| C3-C5 | 1.530 |
| C5-C6 | 1.546 |
| C6-C7 | 1.535 |
| C7-N8 | 1.463 |
| N8-C9 | 1.463 |
| C9-C5 | 1.550 |

| angle | value (degrees) |
| --- | --- |
| C1-S2-C3 | 99.3 |
| S2-C3-C4 | 111.6 |
| S2-C3-C5 | 110.0 |
| C4-C3-C5 | 112.0 |
| C3-C5-C6 | 114.1 |
| C3-C5-C9 | 113.4 |
| C6-C5-C9 | 103.9 |
| C5-C6-C7 | 103.9 |
| C6-C7-N8 | 106.1 |
| C7-N8-C9 | 103.5 |
| N8-C9-C5 | 107.7 |